A relaxed molecule: computed positions (Å); atoms in the order of the SMILES, hydrogens last

**CC(=O)NCC(=S)OCC1CC1**

atom x y z
C1 3.407 -2.416 2.320
C2 2.910 -1.305 1.433
O3 3.020 -0.131 1.728
N4 2.331 -1.716 0.259
C5 1.555 -0.786 -0.504
C6 0.078 -0.776 -0.163
S7 -0.659 -1.825 0.843
O8 -0.503 0.205 -0.835
C9 -1.927 0.387 -0.687
C10 -2.321 1.557 -1.520
C11 -3.510 2.362 -1.073
C12 -2.126 2.937 -0.964
H13 4.336 -2.106 2.788
H14 2.668 -2.581 3.103
H15 3.559 -3.346 1.778
H16 2.048 -2.681 0.219
H17 1.950 0.212 -0.321
H18 1.642 -0.994 -1.571
H19 -2.146 0.553 0.368
H20 -2.420 -0.535 -0.995
H21 -2.189 1.434 -2.586
H22 -4.001 2.061 -0.159
H23 -4.166 2.751 -1.834
H24 -1.846 3.720 -1.650
H25 -1.691 3.014 0.021

Double bonds: C2=O3, C6=S7

Angles: C1–C2–O3 123°, C1–C2–N4 115°, O3–C2–N4 122°, C2–N4–C5 119°, N4–C5–C6 114°, C5–C6–S7 125°, C5–C6–O8 109°, S7–C6–O8 126°, C6–O8–C9 118°, O8–C9–C10 108°, C9–C10–C11 118°, C9–C10–C12 119°, C11–C10–C12 60°, C10–C11–C12 60°, C10–C12–C11 60°